Conformers (calculated, isolated molecules, atoms numbered as in the SMILES, hydrogens last, from a machine-learned potential, ±0.004 eV)

CCOCOCCl:

| conformer | shape | energy above the lowest (eV) |
| --- | --- | --- |
| 1 | C1-C2-O3-C4 85°; C2-O3-C4-O5 73°; O3-C4-O5-C6 64°; C4-O5-C6-Cl7 74° | 0.000 |
| 2 | C1-C2-O3-C4 -93°; C2-O3-C4-O5 72°; O3-C4-O5-C6 64°; C4-O5-C6-Cl7 73° | 0.008 |
| 3 | C1-C2-O3-C4 179°; C2-O3-C4-O5 -172°; O3-C4-O5-C6 61°; C4-O5-C6-Cl7 70° | 0.061 |
| 4 | C1-C2-O3-C4 175°; C2-O3-C4-O5 72°; O3-C4-O5-C6 177°; C4-O5-C6-Cl7 74° | 0.067 |
| 5 | C1-C2-O3-C4 174°; C2-O3-C4-O5 69°; O3-C4-O5-C6 -165°; C4-O5-C6-Cl7 -70° | 0.070 |

Br[C@H](CCCc1ccccc1)c1ccccc1:

| conformer | shape | energy above the lowest (eV) |
| --- | --- | --- |
| 1 | Br1-C2-C3-C4 177°; C2-C3-C4-C5 175°; C3-C4-C5-C6 -61°; C4-C5-C6-C7 -65°; Br1-C2-C12-C13 -107° | 0.000 |
| 2 | Br1-C2-C3-C4 177°; C2-C3-C4-C5 -71°; C3-C4-C5-C6 81°; C4-C5-C6-C7 -114°; Br1-C2-C12-C13 -110° | 0.003 |
| 3 | Br1-C2-C3-C4 61°; C2-C3-C4-C5 55°; C3-C4-C5-C6 52°; C4-C5-C6-C7 -119°; Br1-C2-C12-C13 -121° | 0.009 |
| 4 | Br1-C2-C3-C4 -180°; C2-C3-C4-C5 -59°; C3-C4-C5-C6 -57°; C4-C5-C6-C7 113°; Br1-C2-C12-C13 -108° | 0.020 |
| 5 | Br1-C2-C3-C4 176°; C2-C3-C4-C5 -179°; C3-C4-C5-C6 63°; C4-C5-C6-C7 -102°; Br1-C2-C12-C13 -113° | 0.021 |

FCOc1cccc(C2CC2)c1:

| conformer | shape | energy above the lowest (eV) |
| --- | --- | --- |
| 1 | F1-C2-O3-C4 78°; C2-O3-C4-C5 -17°; C7-C8-C9-C10 -36° | 0.000 |
| 2 | F1-C2-O3-C4 -79°; C2-O3-C4-C5 -162°; C7-C8-C9-C10 36° | 0.003 |
| 3 | F1-C2-O3-C4 -78°; C2-O3-C4-C5 -164°; C7-C8-C9-C10 125° | 0.045 |
| 4 | F1-C2-O3-C4 -78°; C2-O3-C4-C5 16°; C7-C8-C9-C10 -125° | 0.046 |
| 5 | F1-C2-O3-C4 -180°; C2-O3-C4-C5 179°; C7-C8-C9-C10 -126° | 0.187 |